# Calculated vibrations (gas phase, harmonic)

## Cc1ccc(CC(=O)/C=C/[C@H]2CO2)cc1, C13H14O2

Vibrational wavenumbers, cm⁻¹: 18, 25, 31, 36, 68, 102, 126, 139, 178, 252, 268, 313, 367, 387, 412, 414, 466, 515, 572, 621, 652, 679, 726, 777, 809, 826, 841, 855, 873, 878, 929, 951, 963, 971, 987, 1005, 1011, 1041, 1065, 1068, 1100, 1112, 1136, 1165, 1175, 1204, 1214, 1224, 1244, 1274, 1300, 1308, 1325, 1338, 1352, 1418, 1427, 1444, 1474, 1497, 1502, 1524, 1554, 1623, 1664, 1689, 1750, 3039, 3051, 3105, 3112, 3120, 3128, 3140, 3166, 3167, 3170, 3182, 3184, 3188, 3214
Zero-point energy: 623 kJ/mol
Entropy at 298.15 K (vibrations below 60 cm^-1 counted as 60): 514.3 J/(mol K)
Rotational constants (GHz): 0.813, 0.351, 0.280

## CCC(=O)C(=O)CS, C5H8O2S

Vibrational wavenumbers, cm⁻¹: 40, 68, 92, 153, 186, 208, 277, 304, 351, 393, 526, 551, 648, 728, 758, 788, 841, 943, 1005, 1046, 1086, 1119, 1178, 1255, 1275, 1295, 1401, 1427, 1450, 1453, 1504, 1509, 1760, 1767, 2715, 3048, 3057, 3081, 3098, 3136, 3139, 3169
Zero-point energy: 322 kJ/mol
Entropy at 298.15 K (vibrations below 60 cm^-1 counted as 60): 406.9 J/(mol K)
Rotational constants (GHz): 2.912, 1.015, 0.849

## CN(C)[C@H](NC(=O)c1ccccc1)C(N)=O, C11H15N3O2

Vibrational wavenumbers, cm⁻¹: 30, 41, 58, 87, 95, 117, 158, 178, 225, 244, 261, 269, 309, 326, 384, 396, 409, 415, 424, 470, 522, 574, 601, 616, 627, 658, 685, 701, 720, 730, 815, 849, 864, 892, 950, 983, 996, 1013, 1018, 1048, 1069, 1074, 1095, 1102, 1121, 1129, 1162, 1175, 1196, 1201, 1210, 1270, 1314, 1318, 1332, 1352, 1402, 1407, 1447, 1477, 1481, 1486, 1501, 1508, 1517, 1525, 1541, 1604, 1630, 1652, 1733, 1770, 2993, 3000, 3063, 3082, 3088, 3122, 3142, 3182, 3189, 3198, 3208, 3214, 3566, 3585, 3727
Zero-point energy: 675 kJ/mol
Entropy at 298.15 K (vibrations below 60 cm^-1 counted as 60): 521.5 J/(mol K)
Rotational constants (GHz): 1.044, 0.284, 0.260